Calculated bond lengths and angles (gas phase, atoms numbered as in the SMILES, hydrogens last):

NCC(=O)OCCl:

| bond | length (Å) |
| --- | --- |
| N1-C2 | 1.443 |
| C2-C3 | 1.514 |
| C3=O4 | 1.203 |
| C3-O5 | 1.350 |
| O5-C6 | 1.419 |
| C6-Cl7 | 1.758 |

| angle | value (degrees) |
| --- | --- |
| N1-C2-C3 | 115.1 |
| C2-C3-O4 | 125.9 |
| C2-C3-O5 | 110.9 |
| O4-C3-O5 | 123.3 |
| C3-O5-C6 | 113.7 |
| O5-C6-Cl7 | 107.2 |

NCC(=O)OCS:

| bond | length (Å) |
| --- | --- |
| N1-C2 | 1.444 |
| C2-C3 | 1.514 |
| C3=O4 | 1.204 |
| C3-O5 | 1.346 |
| O5-C6 | 1.429 |
| C6-S7 | 1.797 |

| angle | value (degrees) |
| --- | --- |
| N1-C2-C3 | 115.2 |
| C2-C3-O4 | 125.4 |
| C2-C3-O5 | 110.9 |
| O4-C3-O5 | 123.7 |
| C3-O5-C6 | 114.9 |
| O5-C6-S7 | 114.0 |